Computed bond dissociation enthalpy by substituent (gas phase, 298.15 K, ±0.6 kcal/mol):

{"substituent": "methoxycarbonyl", "molecule": "COC(=O)CNC(=O)c1cccc(C#N)c1", "product": "COC(=O)CNC(=O)c1c[c]cc(C#N)c1 + [H]", "bond_dissociation_enthalpy_kcal_per_mol": 113.5}
{"substituent": "formyl", "molecule": "N#Cc1cccc(C(=O)NCC=O)c1", "product": "N#Cc1c[c]cc(C(=O)NCC=O)c1 + [H]", "bond_dissociation_enthalpy_kcal_per_mol": 113.5}
{"substituent": "carboxy", "molecule": "N#Cc1cccc(C(=O)NCC(=O)O)c1", "product": "N#Cc1c[c]cc(C(=O)NCC(=O)O)c1 + [H]", "bond_dissociation_enthalpy_kcal_per_mol": 113.6}
{"substituent": "dimethylamino", "molecule": "CN(C)CNC(=O)c1cccc(C#N)c1", "product": "CN(C)CNC(=O)c1c[c]cc(C#N)c1 + [H]", "bond_dissociation_enthalpy_kcal_per_mol": 113.5}
{"substituent": "hydroxy", "molecule": "N#Cc1cccc(C(=O)NCO)c1", "product": "N#Cc1c[c]cc(C(=O)NCO)c1 + [H]", "bond_dissociation_enthalpy_kcal_per_mol": 113.6}
{"substituent": "H", "molecule": "CNC(=O)c1cccc(C#N)c1", "product": "CNC(=O)c1c[c]cc(C#N)c1 + [H]", "bond_dissociation_enthalpy_kcal_per_mol": 113.5}
{"substituent": "methyl", "molecule": "CCNC(=O)c1cccc(C#N)c1", "product": "CCNC(=O)c1c[c]cc(C#N)c1 + [H]", "bond_dissociation_enthalpy_kcal_per_mol": 113.5}
{"substituent": "isopropyl", "molecule": "CC(C)CNC(=O)c1cccc(C#N)c1", "product": "CC(C)CNC(=O)c1c[c]cc(C#N)c1 + [H]", "bond_dissociation_enthalpy_kcal_per_mol": 113.5}
{"substituent": "hydroxymethyl", "molecule": "N#Cc1cccc(C(=O)NCCO)c1", "product": "N#Cc1c[c]cc(C(=O)NCCO)c1 + [H]", "bond_dissociation_enthalpy_kcal_per_mol": 113.4}
{"substituent": "chloro", "molecule": "N#Cc1cccc(C(=O)NCCl)c1", "product": "N#Cc1c[c]cc(C(=O)NCCl)c1 + [H]", "bond_dissociation_enthalpy_kcal_per_mol": 113.7}
{"substituent": "acetyl", "molecule": "CC(=O)CNC(=O)c1cccc(C#N)c1", "product": "CC(=O)CNC(=O)c1c[c]cc(C#N)c1 + [H]", "bond_dissociation_enthalpy_kcal_per_mol": 113.5}
{"substituent": "bromo", "molecule": "N#Cc1cccc(C(=O)NCBr)c1", "product": "N#Cc1c[c]cc(C(=O)NCBr)c1 + [H]", "bond_dissociation_enthalpy_kcal_per_mol": 113.7}
{"substituent": "nitro", "molecule": "N#Cc1cccc(C(=O)NC[N+](=O)[O-])c1", "product": "N#Cc1c[c]cc(C(=O)NC[N+](=O)[O-])c1 + [H]", "bond_dissociation_enthalpy_kcal_per_mol": 113.8}
{"substituent": "ethyl", "molecule": "CCCNC(=O)c1cccc(C#N)c1", "product": "CCCNC(=O)c1c[c]cc(C#N)c1 + [H]", "bond_dissociation_enthalpy_kcal_per_mol": 113.5}
{"substituent": "cyclopropyl", "molecule": "N#Cc1cccc(C(=O)NCC2CC2)c1", "product": "N#Cc1c[c]cc(C(=O)NCC2CC2)c1 + [H]", "bond_dissociation_enthalpy_kcal_per_mol": 113.5}
{"substituent": "amino", "molecule": "N#Cc1cccc(C(=O)NCN)c1", "product": "N#Cc1c[c]cc(C(=O)NCN)c1 + [H]", "bond_dissociation_enthalpy_kcal_per_mol": 113.5}
{"substituent": "acetoxy", "molecule": "CC(=O)OCNC(=O)c1cccc(C#N)c1", "product": "CC(=O)OCNC(=O)c1c[c]cc(C#N)c1 + [H]", "bond_dissociation_enthalpy_kcal_per_mol": 113.5}
{"substituent": "acetamido", "molecule": "CC(=O)NCNC(=O)c1cccc(C#N)c1", "product": "CC(=O)NCNC(=O)c1c[c]cc(C#N)c1 + [H]", "bond_dissociation_enthalpy_kcal_per_mol": 113.5}
{"substituent": "fluoro", "molecule": "N#Cc1cccc(C(=O)NCF)c1", "product": "N#Cc1c[c]cc(C(=O)NCF)c1 + [H]", "bond_dissociation_enthalpy_kcal_per_mol": 113.7}
{"substituent": "mercapto", "molecule": "N#Cc1cccc(C(=O)NCS)c1", "product": "N#Cc1c[c]cc(C(=O)NCS)c1 + [H]", "bond_dissociation_enthalpy_kcal_per_mol": 113.3}
{"substituent": "tert-butyl", "molecule": "CC(C)(C)CNC(=O)c1cccc(C#N)c1", "product": "CC(C)(C)CNC(=O)c1c[c]cc(C#N)c1 + [H]", "bond_dissociation_enthalpy_kcal_per_mol": 113.5}
{"substituent": "carbamoyl", "molecule": "N#Cc1cccc(C(=O)NCC(N)=O)c1", "product": "N#Cc1c[c]cc(C(=O)NCC(N)=O)c1 + [H]", "bond_dissociation_enthalpy_kcal_per_mol": 113.5}
{"substituent": "phenyl", "molecule": "N#Cc1cccc(C(=O)NCc2ccccc2)c1", "product": "N#Cc1c[c]cc(C(=O)NCc2ccccc2)c1 + [H]", "bond_dissociation_enthalpy_kcal_per_mol": 113.5}
{"substituent": "cyano", "molecule": "N#CCNC(=O)c1cccc(C#N)c1", "product": "N#CCNC(=O)c1c[c]cc(C#N)c1 + [H]", "bond_dissociation_enthalpy_kcal_per_mol": 113.8}
{"substituent": "trifluoromethyl", "molecule": "N#Cc1cccc(C(=O)NCC(F)(F)F)c1", "product": "N#Cc1c[c]cc(C(=O)NCC(F)(F)F)c1 + [H]", "bond_dissociation_enthalpy_kcal_per_mol": 113.7}
{"substituent": "ethynyl", "molecule": "C#CCNC(=O)c1cccc(C#N)c1", "product": "C#CCNC(=O)c1c[c]cc(C#N)c1 + [H]", "bond_dissociation_enthalpy_kcal_per_mol": 113.6}
{"substituent": "aminomethyl", "molecule": "N#Cc1cccc(C(=O)NCCN)c1", "product": "N#Cc1c[c]cc(C(=O)NCCN)c1 + [H]", "bond_dissociation_enthalpy_kcal_per_mol": 113.4}
{"substituent": "methylsulfonyl", "molecule": "CS(=O)(=O)CNC(=O)c1cccc(C#N)c1", "product": "CS(=O)(=O)CNC(=O)c1c[c]cc(C#N)c1 + [H]", "bond_dissociation_enthalpy_kcal_per_mol": 113.8}
{"substituent": "vinyl", "molecule": "C=CCNC(=O)c1cccc(C#N)c1", "product": "C=CCNC(=O)c1c[c]cc(C#N)c1 + [H]", "bond_dissociation_enthalpy_kcal_per_mol": 113.5}
{"substituent": "methylthio", "molecule": "CSCNC(=O)c1cccc(C#N)c1", "product": "CSCNC(=O)c1c[c]cc(C#N)c1 + [H]", "bond_dissociation_enthalpy_kcal_per_mol": 113.6}
{"substituent": "methoxy", "molecule": "COCNC(=O)c1cccc(C#N)c1", "product": "COCNC(=O)c1c[c]cc(C#N)c1 + [H]", "bond_dissociation_enthalpy_kcal_per_mol": 113.6}